**Computed electron affinities of radicals (isolated molecules, 298.15 K, machine-learned potential, ±0.02 eV)**

| radical | anion | electron affinity (eV) |
| --- | --- | --- |
| [C]#CCC(F)CC(=C)C | [C-]#CCC(F)CC(=C)C | 3.194 |